Isomers, computed (isolated molecules, 298.15 K)

C4H11NO3S (±0.8 kJ/mol)

isomer                          enthalpy above the lowest of these (kJ/mol)
C[S@@](=O)C[C@H](O)[C@H](N)O    4
C[S@@](=O)C[C@H](O)[C@@H](N)O   1
C[S@@](=O)C[C@@H](O)[C@H](N)O   1
C[S@@](=O)C[C@@H](O)[C@@H](N)O  0

C8H12O4 (±0.9 kJ/mol)

isomer                            enthalpy above the lowest of these (kJ/mol)
CC(C)[C@@H]1C[C@H](C(=O)O)OC1=O   2
CC(C)[C@@H]1C[C@@H](C(=O)O)OC1=O  0

C7H8O2 (±0.8 kJ/mol)

isomer                  enthalpy above the lowest of these (kJ/mol)
O=C/C=C\C=C/[C@@H]1CO1  20
O=C/C=C\C=C\[C@@H]1CO1  12
O=C/C=C/C=C\[C@@H]1CO1  7
O=C/C=C/C=C/[C@@H]1CO1  0

C10H19NO4S (±1.1 kJ/mol)

isomer                                enthalpy above the lowest of these (kJ/mol)
O=S(=O)(N[C@@H]1CCCCO1)[C@H]1CCCCO1   24
O=S(=O)(N[C@@H]1CCCCO1)[C@@H]1CCCCO1  0

C13H14O2 (±1 kJ/mol)

isomer                          enthalpy above the lowest of these (kJ/mol)
CC#C[C@@H](O)/C=C\c1ccc(OC)cc1  9
CC#C[C@@H](O)/C=C/c1ccc(OC)cc1  0

C10H12BNO4 (±3 kJ/mol)

isomer                        enthalpy above the lowest of these (kJ/mol)
N#Cc1ccc(COCOCB(O)O)cc1       98
Nc1ccc(/C=C/C(=O)OCB(O)O)cc1  0